## Calculated bond lengths and angles (isolated molecules, atoms numbered as in the SMILES, hydrogens last)

### CN(C)c1cc(CO)nc(NN)c1

{"bond": "C1-N2", "length_angstrom": 1.449}
{"bond": "N2-C3", "length_angstrom": 1.447}
{"bond": "N2-C4", "length_angstrom": 1.371}
{"bond": "C4:C5", "length_angstrom": 1.413}
{"bond": "C5:C6", "length_angstrom": 1.377}
{"bond": "C6-C7", "length_angstrom": 1.511}
{"bond": "C7-O8", "length_angstrom": 1.407}
{"bond": "C6:N9", "length_angstrom": 1.342}
{"bond": "N9:C10", "length_angstrom": 1.330}
{"bond": "C10-N11", "length_angstrom": 1.387}
{"bond": "N11-N12", "length_angstrom": 1.411}
{"bond": "C10:C13", "length_angstrom": 1.398}
{"bond": "C13:C4", "length_angstrom": 1.396}

{"angle": "C1-N2-C3", "value_degrees": 117.6}
{"angle": "C1-N2-C4", "value_degrees": 118.9}
{"angle": "C3-N2-C4", "value_degrees": 118.6}
{"angle": "N2-C4-C5", "value_degrees": 121.2}
{"angle": "N2-C4-C13", "value_degrees": 121.7}
{"angle": "C5-C4-C13", "value_degrees": 117.1}
{"angle": "C4-C5-C6", "value_degrees": 118.9}
{"angle": "C5-C6-C7", "value_degrees": 121.4}
{"angle": "C5-C6-N9", "value_degrees": 124.3}
{"angle": "C7-C6-N9", "value_degrees": 114.3}
{"angle": "C6-C7-O8", "value_degrees": 111.7}
{"angle": "C6-N9-C10", "value_degrees": 116.8}
{"angle": "N9-C10-N11", "value_degrees": 117.2}
{"angle": "N9-C10-C13", "value_degrees": 123.9}

### CN(C)c1cc(COc2ccc(Nc3conn3)cc2)n(C)c1

{"bond": "C1-N2", "length_angstrom": 1.452}
{"bond": "N2-C3", "length_angstrom": 1.447}
{"bond": "N2-C4", "length_angstrom": 1.402}
{"bond": "C4:C5", "length_angstrom": 1.422}
{"bond": "C5:C6", "length_angstrom": 1.379}
{"bond": "C6-C7", "length_angstrom": 1.488}
{"bond": "C7-O8", "length_angstrom": 1.427}
{"bond": "O8-C9", "length_angstrom": 1.364}
{"bond": "C9:C10", "length_angstrom": 1.391}
{"bond": "C10:C11", "length_angstrom": 1.394}
{"bond": "C11:C12", "length_angstrom": 1.389}
{"bond": "C12-N13", "length_angstrom": 1.410}
{"bond": "N13-C14", "length_angstrom": 1.380}
{"bond": "C14:C15", "length_angstrom": 1.357}
{"bond": "C15:O16", "length_angstrom": 1.348}
{"bond": "O16:N17", "length_angstrom": 1.395}
{"bond": "N17:N18", "length_angstrom": 1.263}
{"bond": "C12:C19", "length_angstrom": 1.397}
{"bond": "C19:C20", "length_angstrom": 1.384}
{"bond": "C6:N21", "length_angstrom": 1.364}
{"bond": "N21-C22", "length_angstrom": 1.446}
{"bond": "N21:C23", "length_angstrom": 1.376}
{"bond": "C23:C4", "length_angstrom": 1.382}
{"bond": "C20:C9", "length_angstrom": 1.395}
{"bond": "N18:C14", "length_angstrom": 1.376}

{"angle": "C1-N2-C3", "value_degrees": 112.2}
{"angle": "C1-N2-C4", "value_degrees": 113.9}
{"angle": "C3-N2-C4", "value_degrees": 113.5}
{"angle": "N2-C4-C5", "value_degrees": 126.3}
{"angle": "N2-C4-C23", "value_degrees": 127.1}
{"angle": "C5-C4-C23", "value_degrees": 106.6}
{"angle": "C4-C5-C6", "value_degrees": 107.5}
{"angle": "C5-C6-C7", "value_degrees": 128.9}
{"angle": "C5-C6-N21", "value_degrees": 108.4}
{"angle": "C7-C6-N21", "value_degrees": 122.7}
{"angle": "C6-C7-O8", "value_degrees": 114.4}
{"angle": "C7-O8-C9", "value_degrees": 118.6}
{"angle": "O8-C9-C10", "value_degrees": 125.2}
{"angle": "O8-C9-C20", "value_degrees": 115.3}

### CN(C)c1cc(Cc2nnno2)nc(/C(=N/O)C(=O)O)c1

{"bond": "C1-N2", "length_angstrom": 1.448}
{"bond": "N2-C3", "length_angstrom": 1.448}
{"bond": "N2-C4", "length_angstrom": 1.362}
{"bond": "C4:C5", "length_angstrom": 1.409}
{"bond": "C5:C6", "length_angstrom": 1.384}
{"bond": "C6-C7", "length_angstrom": 1.515}
{"bond": "C7-C8", "length_angstrom": 1.482}
{"bond": "C8:N9", "length_angstrom": 1.298}
{"bond": "N9:N10", "length_angstrom": 1.379}
{"bond": "N10:N11", "length_angstrom": 1.247}
{"bond": "N11:O12", "length_angstrom": 1.423}
{"bond": "C6:N13", "length_angstrom": 1.335}
{"bond": "N13:C14", "length_angstrom": 1.339}
{"bond": "C14-C15", "length_angstrom": 1.475}
{"bond": "C15=N16", "length_angstrom": 1.278}
{"bond": "N16-O17", "length_angstrom": 1.391}
{"bond": "C15-C18", "length_angstrom": 1.507}
{"bond": "C18=O19", "length_angstrom": 1.198}
{"bond": "C18-O20", "length_angstrom": 1.339}
{"bond": "C14:C21", "length_angstrom": 1.386}
{"bond": "C21:C4", "length_angstrom": 1.404}
{"bond": "O12:C8", "length_angstrom": 1.325}

{"angle": "C1-N2-C3", "value_degrees": 118.9}
{"angle": "C1-N2-C4", "value_degrees": 119.5}
{"angle": "C3-N2-C4", "value_degrees": 119.2}
{"angle": "N2-C4-C5", "value_degrees": 121.6}
{"angle": "N2-C4-C21", "value_degrees": 121.8}
{"angle": "C5-C4-C21", "value_degrees": 116.6}
{"angle": "C4-C5-C6", "value_degrees": 119.4}
{"angle": "C5-C6-C7", "value_degrees": 121.1}
{"angle": "C5-C6-N13", "value_degrees": 124.2}
{"angle": "C7-C6-N13", "value_degrees": 114.7}
{"angle": "C6-C7-C8", "value_degrees": 112.8}
{"angle": "C7-C8-N9", "value_degrees": 127.4}
{"angle": "C7-C8-O12", "value_degrees": 119.7}
{"angle": "N9-C8-O12", "value_degrees": 112.8}

### CN(C)c1cc(Cc2nnno2)nc(/C(=N\O)C(=O)O)c1

{"bond": "C1-N2", "length_angstrom": 1.449}
{"bond": "N2-C3", "length_angstrom": 1.451}
{"bond": "N2-C4", "length_angstrom": 1.353}
{"bond": "C4:C5", "length_angstrom": 1.407}
{"bond": "C5:C6", "length_angstrom": 1.382}
{"bond": "C6-C7", "length_angstrom": 1.515}
{"bond": "C7-C8", "length_angstrom": 1.484}
{"bond": "C8:N9", "length_angstrom": 1.297}
{"bond": "N9:N10", "length_angstrom": 1.380}
{"bond": "N10:N11", "length_angstrom": 1.246}
{"bond": "N11:O12", "length_angstrom": 1.426}
{"bond": "C6:N13", "length_angstrom": 1.332}
{"bond": "N13:C14", "length_angstrom": 1.354}
{"bond": "C14-C15", "length_angstrom": 1.478}
{"bond": "C15=N16", "length_angstrom": 1.298}
{"bond": "N16-O17", "length_angstrom": 1.343}
{"bond": "C15-C18", "length_angstrom": 1.512}
{"bond": "C18=O19", "length_angstrom": 1.204}
{"bond": "C18-O20", "length_angstrom": 1.332}
{"bond": "C14:C21", "length_angstrom": 1.384}
{"bond": "C21:C4", "length_angstrom": 1.409}
{"bond": "O12:C8", "length_angstrom": 1.324}

{"angle": "C1-N2-C3", "value_degrees": 119.8}
{"angle": "C1-N2-C4", "value_degrees": 119.6}
{"angle": "C3-N2-C4", "value_degrees": 119.8}
{"angle": "N2-C4-C5", "value_degrees": 121.8}
{"angle": "N2-C4-C21", "value_degrees": 121.1}
{"angle": "C5-C4-C21", "value_degrees": 117.1}
{"angle": "C4-C5-C6", "value_degrees": 119.1}
{"angle": "C5-C6-C7", "value_degrees": 120.3}
{"angle": "C5-C6-N13", "value_degrees": 123.8}
{"angle": "C7-C6-N13", "value_degrees": 115.9}
{"angle": "C6-C7-C8", "value_degrees": 111.4}
{"angle": "C7-C8-N9", "value_degrees": 127.2}
{"angle": "C7-C8-O12", "value_degrees": 119.8}
{"angle": "N9-C8-O12", "value_degrees": 113.0}

### CN(C)c1cc(F)c(C(N)=O)nn1

{"bond": "C1-N2", "length_angstrom": 1.454}
{"bond": "N2-C3", "length_angstrom": 1.447}
{"bond": "N2-C4", "length_angstrom": 1.359}
{"bond": "C4:C5", "length_angstrom": 1.410}
{"bond": "C5:C6", "length_angstrom": 1.365}
{"bond": "C6-F7", "length_angstrom": 1.322}
{"bond": "C6:C8", "length_angstrom": 1.402}
{"bond": "C8-C9", "length_angstrom": 1.500}
{"bond": "C9-N10", "length_angstrom": 1.352}
{"bond": "C9=O11", "length_angstrom": 1.216}
{"bond": "C8:N12", "length_angstrom": 1.330}
{"bond": "N12:N13", "length_angstrom": 1.319}
{"bond": "N13:C4", "length_angstrom": 1.347}

{"angle": "C1-N2-C3", "value_degrees": 118.1}
{"angle": "C1-N2-C4", "value_degrees": 119.0}
{"angle": "C3-N2-C4", "value_degrees": 119.2}
{"angle": "N2-C4-C5", "value_degrees": 121.9}
{"angle": "N2-C4-N13", "value_degrees": 116.5}
{"angle": "C5-C4-N13", "value_degrees": 121.7}
{"angle": "C4-C5-C6", "value_degrees": 117.0}
{"angle": "C5-C6-F7", "value_degrees": 118.6}
{"angle": "C5-C6-C8", "value_degrees": 119.7}
{"angle": "F7-C6-C8", "value_degrees": 121.7}
{"angle": "C6-C8-C9", "value_degrees": 123.8}
{"angle": "C6-C8-N12", "value_degrees": 119.5}
{"angle": "C9-C8-N12", "value_degrees": 116.6}
{"angle": "C8-C9-N10", "value_degrees": 113.6}

### CN(C)c1cc(F)ccc1NC(=O)c1nncn1P(C)C

{"bond": "C1-N2", "length_angstrom": 1.463}
{"bond": "N2-C3", "length_angstrom": 1.452}
{"bond": "N2-C4", "length_angstrom": 1.419}
{"bond": "C4:C5", "length_angstrom": 1.391}
{"bond": "C5:C6", "length_angstrom": 1.385}
{"bond": "C6-F7", "length_angstrom": 1.345}
{"bond": "C6:C8", "length_angstrom": 1.378}
{"bond": "C8:C9", "length_angstrom": 1.392}
{"bond": "C9:C10", "length_angstrom": 1.391}
{"bond": "C10-N11", "length_angstrom": 1.401}
{"bond": "N11-C12", "length_angstrom": 1.350}
{"bond": "C12=O13", "length_angstrom": 1.223}
{"bond": "C12-C14", "length_angstrom": 1.490}
{"bond": "C14:N15", "length_angstrom": 1.312}
{"bond": "N15:N16", "length_angstrom": 1.370}
{"bond": "N16:C17", "length_angstrom": 1.306}
{"bond": "C17:N18", "length_angstrom": 1.369}
{"bond": "N18-P19", "length_angstrom": 1.771}
{"bond": "P19-C20", "length_angstrom": 1.821}
{"bond": "P19-C21", "length_angstrom": 1.821}
{"bond": "C10:C4", "length_angstrom": 1.410}
{"bond": "N18:C14", "length_angstrom": 1.376}

{"angle": "C1-N2-C3", "value_degrees": 110.7}
{"angle": "C1-N2-C4", "value_degrees": 112.7}
{"angle": "C3-N2-C4", "value_degrees": 115.3}
{"angle": "N2-C4-C5", "value_degrees": 123.2}
{"angle": "N2-C4-C10", "value_degrees": 117.7}
{"angle": "C5-C4-C10", "value_degrees": 119.1}
{"angle": "C4-C5-C6", "value_degrees": 119.2}
{"angle": "C5-C6-F7", "value_degrees": 118.3}
{"angle": "C5-C6-C8", "value_degrees": 122.5}
{"angle": "F7-C6-C8", "value_degrees": 119.2}
{"angle": "C6-C8-C9", "value_degrees": 118.7}
{"angle": "C8-C9-C10", "value_degrees": 120.1}
{"angle": "C9-C10-N11", "value_degrees": 123.7}
{"angle": "C9-C10-C4", "value_degrees": 120.4}